# Reaction energies (calculated, gas phase, 298.15 K, ±3 kJ/mol)

reaction	type	reaction enthalpy (kJ/mol)	Gibbs energy of reaction (kJ/mol)	log10 K
CSC1CCC(OC(F)(F)F)CC1Cl + hydrogen chloride, Cl ⇌ CSC1CCC(OC(F)(F)F)CC1 + chlorine, ClCl	reverse of the chlorination of a saturated carbon	122.9	118.9	-20.8
FC(F)(F)OC1CCC(SCCl)CC1 + hydrogen chloride, Cl ⇌ CSC1CCC(OC(F)(F)F)CC1 + chlorine, ClCl	reverse of the chlorination of a saturated carbon	113.2	107.4	-18.8
CS(=O)C1CCC(OC(F)(F)F)CC1 + water, O ⇌ CSC1CCC(OC(F)(F)F)CC1 + hydrogen peroxide, OO	reverse of the oxidation of the sulfur atom with hydrogen peroxide	216.9	209.7	-36.7
CSC1CCC(S(C)=O)CC1 + water, O ⇌ CSC1CCC(SC)CC1 + hydrogen peroxide, OO	reverse of the oxidation of the sulfur atom with hydrogen peroxide	218.4	211.7	-37.1
CSC1CCC(Cl)(SC)CC1 + hydrogen chloride, Cl ⇌ CSC1CCC(SC)CC1 + chlorine, ClCl	reverse of the chlorination of a saturated carbon	132.3	127.2	-22.3
CSC1CCC(SCCl)CC1 + hydrogen chloride, Cl ⇌ CSC1CCC(SC)CC1 + chlorine, ClCl	reverse of the chlorination of a saturated carbon	116.5	112.0	-19.6
CSC1CCC(N)CC1 + 2 water, O ⇌ CSC1CCC([N+](=O)[O-])CC1 + 3 hydrogen, [H][H]	reverse of the reduction of the nitro group with hydrogen	430.5	416.2	-72.9
CSC1CCC([N+](=O)[O-])C(Cl)C1 + hydrogen chloride, Cl ⇌ CSC1CCC([N+](=O)[O-])CC1 + chlorine, ClCl	reverse of the chlorination of a saturated carbon	123.5	120.6	-21.1
CSC1CCC(Cl)([N+](=O)[O-])CC1 + hydrogen chloride, Cl ⇌ CSC1CCC([N+](=O)[O-])CC1 + chlorine, ClCl	reverse of the chlorination of a saturated carbon	112.6	107.8	-18.9
CS(=O)C1CCC([N+](=O)[O-])CC1 + water, O ⇌ CSC1CCC([N+](=O)[O-])CC1 + hydrogen peroxide, OO	reverse of the oxidation of the sulfur atom with hydrogen peroxide	216.7	209.8	-36.8
C=C1CCC([Si](C)(C)C)CC1 + water, O ⇌ C[Si](C)(C)C1CCC(CO)CC1	reverse of the loss of water	-27.2	19.2	-3.4
C[Si](C)(C)C1CCC(C(O)Cl)CC1 + hydrogen chloride, Cl ⇌ C[Si](C)(C)C1CCC(CO)CC1 + chlorine, ClCl	reverse of the chlorination of a saturated carbon	146.0	142.1	-24.9
CC1CCC([Si](C)(C)C)CC1 + methanol, CO ⇌ C[Si](C)(C)C1CCC(CO)CC1 + methane, C	reverse of the exchange of groups with methane	-21.9	-13.6	2.4
C[Si](C)(C)C1CCC(Cl)(CO)CC1 + hydrogen chloride, Cl ⇌ C[Si](C)(C)C1CCC(CO)CC1 + chlorine, ClCl	reverse of the chlorination of a saturated carbon	149.2	143.2	-25.1